Computed conformers of CC(C)CC(=O)NCC=O (gas phase, atoms numbered as in the SMILES, hydrogens last, machine-learned potential, ±0.1 kcal/mol)

conformer: shape | relative energy (kcal/mol)
1: C1-C2-C4-C5 63°; C2-C4-C5-O6 51°; C4-C5-N7-C8 -179°; C5-N7-C8-C9 180°; N7-C8-C9-O10 -1° | 0.00
2: C1-C2-C4-C5 179°; C2-C4-C5-O6 105°; C4-C5-N7-C8 177°; C5-N7-C8-C9 -177°; N7-C8-C9-O10 0° | 0.88
3: C1-C2-C4-C5 -69°; C2-C4-C5-O6 73°; C4-C5-N7-C8 174°; C5-N7-C8-C9 -167°; N7-C8-C9-O10 0° | 1.21
4: C1-C2-C4-C5 -63°; C2-C4-C5-O6 0°; C4-C5-N7-C8 180°; C5-N7-C8-C9 -180°; N7-C8-C9-O10 0° | 1.99